Bond lengths and angles, computed (isolated molecules, atoms numbered as in the SMILES, hydrogens last):

**C#C[C@@H](C=O)CCO**

bond,length (Å)
C1#C2,1.205
C2-C3,1.463
C3-C4,1.521
C4=O5,1.204
C3-C6,1.526
C6-C7,1.511
C7-O8,1.424
C1-H9,1.062
C3-H10,1.096
C4-H11,1.103
C6-H12,1.089
C6-H13,1.090
C7-H14,1.093
C7-H15,1.092
O8-H16,0.958

angle,value (degrees)
C1-C2-C3,177.8
C2-C3-C4,108.5
C2-C3-C6,113.1
C4-C3-C6,112.2
C3-C4-O5,123.8
C3-C6-C7,112.1
C6-C7-O8,107.4

**C#C[C@@H](C=O)CN**

bond,length (Å)
C1#C2,1.205
C2-C3,1.462
C3-C4,1.521
C4=O5,1.205
C3-C6,1.527
C6-N7,1.457
C1-H8,1.062
C3-H9,1.095
C4-H10,1.103
C6-H11,1.094
C6-H12,1.089
N7-H13,1.011
N7-H14,1.010

angle,value (degrees)
C1-C2-C3,177.9
C2-C3-C4,108.2
C2-C3-C6,112.6
C4-C3-C6,112.2
C3-C4-O5,123.7
C3-C6-N7,109.6